Computed heats of reaction (isolated molecules, 298.15 K, ±3 kJ/mol)

reaction: type, heat of reaction (kJ/mol), Gibbs energy of reaction (kJ/mol)
- O=C(OCO)c1cccc(-c2ccccc2)c1 + O -> O=C(O)c1cccc(-c2ccccc2)c1 + OCO: hydrolysis of the C(=O)-O bond, 15.1, 9.0
- O=C(OCO)c1cccc(-c2ccccc2)c1 + C -> Cc1cccc(-c2ccccc2)c1 + O=COCO: exchange of groups with methane, 44.3, 31.1
- O=C(OCO)c1cccc(-c2ccccc2)c1 + ClCl -> O=C(OCO)c1cccc(-c2ccc(Cl)cc2)c1 + Cl: chlorination of the aromatic ring, -122.4, -119.8
- O=C(OCO)c1cccc(-c2ccccc2)c1 + O[N+](=O)[O-] -> O=C(OCO)c1cc(-c2ccccc2)cc([N+](=O)[O-])c1 + O: nitration of the aromatic ring with nitric acid, -122.8, -116.7
- O=C(OCO)c1cccc(-c2ccccc2)c1 + ClCl -> O=C(OCO)c1cccc(-c2ccccc2)c1Cl + Cl: chlorination of the aromatic ring, -91.3, -88.5
- O=C(OCO)c1cccc(-c2ccccc2)c1 + O[N+](=O)[O-] -> O=C(OCO)c1cccc(-c2ccccc2[N+](=O)[O-])c1 + O: nitration of the aromatic ring with nitric acid, -108.4, -101.5
- O=C(OCO)c1cccc(-c2ccccc2)c1 + ClCl -> O=C(OC(O)Cl)c1cccc(-c2ccccc2)c1 + Cl: chlorination of a saturated carbon, -124.7, -120.3
- O=C(OCO)c1cccc(-c2ccccc2)c1 -> O=COC(=O)c1cccc(-c2ccccc2)c1 + [H][H]: loss of hydrogen from the alcohol, 61.5, 21.8
- O=C(OCO)c1cccc(Br)c1 + ClCl -> O=C(OCO)c1cccc(Br)c1Cl + Cl: chlorination of the aromatic ring, -89.9, -86.4
- O=C(OCO)c1cccc(Br)c1 + C -> Cc1cccc(Br)c1 + O=COCO: exchange of groups with methane, 40.1, 27.9
- O=C(OCO)c1cccc(Br)c1 + O -> O=C(O)c1cccc(Br)c1 + OCO: hydrolysis of the C(=O)-O bond, 15.0, 9.2
- O=C(OCO)c1cccc(Br)c1 -> O=COC(=O)c1cccc(Br)c1 + [H][H]: loss of hydrogen from the alcohol, 63.2, 23.7
- O=C(OCO)c1cccc(Br)c1 + Cl -> O=C(OCO)c1cccc(Cl)c1 + Br: exchange of bromine for chlorine, 4.4, 4.3
- O=C(OCO)c1cccc(Br)c1 + O[N+](=O)[O-] -> O=C(OCO)c1ccc([N+](=O)[O-])c(Br)c1 + O: nitration of the aromatic ring with nitric acid, -92.6, -86.6
- O=C(OCO)c1cccc(Br)c1 + O[N+](=O)[O-] -> O=C(OCO)c1cc(Br)ccc1[N+](=O)[O-] + O: nitration of the aromatic ring with nitric acid, -90.8, -84.3
- O=C(OCO)c1cccc(Br)c1 + ClCl -> O=C(OC(O)Cl)c1cccc(Br)c1 + Cl: chlorination of a saturated carbon, -123.6, -119.2
- O=C(OCO)c1cccc(C(F)(F)F)c1 + ClCl -> O=C(OC(O)Cl)c1cccc(C(F)(F)F)c1 + Cl: chlorination of a saturated carbon, -123.1, -118.7
- O=C(OCO)c1cccc(C(F)(F)F)c1 -> O=COC(=O)c1cccc(C(F)(F)F)c1 + [H][H]: loss of hydrogen from the alcohol, 63.8, 24.3
- O=C(OCO)c1cccc(C(F)(F)F)c1 + ClCl -> O=C(OCO)c1ccc(Cl)c(C(F)(F)F)c1 + Cl: chlorination of the aromatic ring, -108.5, -105.2
- O=C(OCO)c1cccc(C(F)(F)F)c1 + O[N+](=O)[O-] -> O=C(OCO)c1cc([N+](=O)[O-])cc(C(F)(F)F)c1 + O: nitration of the aromatic ring with nitric acid, -113.9, -107.8
- O=C(OCO)c1cccc(C(F)(F)F)c1 + C -> Cc1cccc(C(F)(F)F)c1 + O=COCO: exchange of groups with methane, 39.2, 26.6
- O=C(OCO)c1cccc(C(F)(F)F)c1 + O[N+](=O)[O-] -> O=C(OCO)c1ccc([N+](=O)[O-])c(C(F)(F)F)c1 + O: nitration of the aromatic ring with nitric acid, -86.8, -79.8
- O=C(OCO)c1cccc(C(F)(F)F)c1 + C -> Cc1cccc(C(=O)OCO)c1 + FC(F)F: exchange of groups with methane, 18.1, 7.5
- O=C(OCO)c1cccc(C(F)(F)F)c1 + O -> O=C(O)c1cccc(C(F)(F)F)c1 + OCO: hydrolysis of the C(=O)-O bond, 14.9, 9.0
- O=C(OCO)c1cccc(C2CC2)c1 + ClCl -> O=C(OCO)c1cc(C2CC2)ccc1Cl + Cl: chlorination of the aromatic ring, -100.3, -98.2
- O=C(OCO)c1cccc(C2CC2)c1 -> O=COC(=O)c1cccc(C2CC2)c1 + [H][H]: loss of hydrogen from the alcohol, 60.1, 19.9
- O=C(OCO)c1cccc(C2CC2)c1 + [H][H] -> CCCc1cccc(C(=O)OCO)c1: opening of the three-membered ring with hydrogen, -149.7, -118.4
- O=C(OCO)c1cccc(C2CC2)c1 + [H][H] -> CC(C)c1cccc(C(=O)OCO)c1: opening of the three-membered ring with hydrogen, -153.7, -120.8
- O=C(OCO)c1cccc(C2CC2)c1 + ClCl -> O=C(OCO)c1cccc(C2CC2Cl)c1 + Cl: chlorination of a saturated carbon, -114.4, -112.6
- O=C(OCO)c1cccc(C2CC2)c1 + O[N+](=O)[O-] -> O=C(OCO)c1ccc([N+](=O)[O-])c(C2CC2)c1 + O: nitration of the aromatic ring with nitric acid, -110.9, -104.9
- O=C(OCO)c1cccc(C2CC2)c1 + C -> Cc1cccc(C2CC2)c1 + O=COCO: exchange of groups with methane, 45.0, 32.3
- O=C(OCO)c1cccc(C2CC2)c1 + O[N+](=O)[O-] -> O=C(OCO)c1cc(C2CC2)cc([N+](=O)[O-])c1 + O: nitration of the aromatic ring with nitric acid, -125.3, -119.3
- O=C(OCO)c1cccc(CO)c1 -> O=COC(=O)c1cccc(CO)c1 + [H][H]: loss of hydrogen from the alcohol, 63.1, 22.5
- O=C(OCO)c1cccc(CO)c1 -> O=Cc1cccc(C(=O)OCO)c1 + [H][H]: loss of hydrogen from the alcohol, 60.2, 25.2
- O=C(OCO)c1cccc(CO)c1 + C -> Cc1cccc(CO)c1 + O=COCO: exchange of groups with methane, 44.2, 31.4
- O=C(OCO)c1cccc(CO)c1 + O[N+](=O)[O-] -> O=C(OCO)c1ccc([N+](=O)[O-])c(CO)c1 + O: nitration of the aromatic ring with nitric acid, -113.8, -105.5
- O=C(OCO)c1cccc(CO)c1 + ClCl -> O=C(OC(O)Cl)c1cccc(CO)c1 + Cl: chlorination of a saturated carbon, -123.7, -119.7
- O=C(OCO)c1cccc(CO)c1 + ClCl -> O=C(OCO)c1cc(CO)ccc1Cl + Cl: chlorination of the aromatic ring, -99.3, -97.2
- O=C(OCO)c1cccc(CO)c1 + C -> CO + Cc1cccc(C(=O)OCO)c1: exchange of groups with methane, 18.7, 8.3
- O=C(OCO)c1cccc(CO)c1 + ClCl -> O=C(OCO)c1ccc(Cl)c(CO)c1 + Cl: chlorination of the aromatic ring, -123.1, -119.0
- O=C(OCO)c1cccc(F)c1 + O[N+](=O)[O-] -> O=C(OCO)c1cc(F)cc([N+](=O)[O-])c1 + O: nitration of the aromatic ring with nitric acid, -116.3, -110.3
- O=C(OCO)c1cccc(F)c1 + O[N+](=O)[O-] -> O=C(OCO)c1cccc(F)c1[N+](=O)[O-] + O: nitration of the aromatic ring with nitric acid, -76.4, -70.5
- O=C(OCO)c1cccc(F)c1 -> O=COC(=O)c1cccc(F)c1 + [H][H]: loss of hydrogen from the alcohol, 62.8, 23.3
- O=C(OCO)c1cccc(F)c1 + ClCl -> O=C(OCO)c1cc(F)cc(Cl)c1 + Cl: chlorination of the aromatic ring, -117.1, -114.9
- O=C(OCO)c1cccc(F)c1 + C -> Cc1cccc(F)c1 + O=COCO: exchange of groups with methane, 40.5, 28.5
- O=C(OCO)c1cccc(F)c1 + O -> O=C(O)c1cccc(F)c1 + OCO: hydrolysis of the C(=O)-O bond, 15.0, 9.3
- O=C(OCO)c1cccc(F)c1 + ClCl -> O=C(OCO)c1cc(F)ccc1Cl + Cl: chlorination of the aromatic ring, -95.9, -93.7
- O=C(OCO)c1cccc(F)c1 + ClCl -> O=C(OC(O)Cl)c1cccc(F)c1 + Cl: chlorination of a saturated carbon, -123.7, -119.4
- O=C(OCO)c1cccc(S)c1 + O[N+](=O)[O-] -> O=C(OCO)c1cccc(S)c1[N+](=O)[O-] + O: nitration of the aromatic ring with nitric acid, -91.3, -82.7
- O=C(OCO)c1cccc(S)c1 + O -> O=C(O)c1cccc(S)c1 + OCO: hydrolysis of the C(=O)-O bond, 15.0, 9.0
- O=C(OCO)c1cccc(S)c1 + ClCl -> O=C(OCO)c1cc(S)ccc1Cl + Cl: chlorination of the aromatic ring, -97.9, -96.1
- O=C(OCO)c1cccc(S)c1 + C -> Cc1cccc(S)c1 + O=COCO: exchange of groups with methane, 42.6, 29.7
- O=C(OCO)c1cccc(S)c1 + O[N+](=O)[O-] -> O=C(OCO)c1cc(S)ccc1[N+](=O)[O-] + O: nitration of the aromatic ring with nitric acid, -97.4, -90.5
- O=C(OCO)c1cccc(S)c1 -> O=COC(=O)c1cccc(S)c1 + [H][H]: loss of hydrogen from the alcohol, 62.2, 22.5
- O=C(OCO)c1cccc(S)c1 + ClCl -> O=C(OC(O)Cl)c1cccc(S)c1 + Cl: chlorination of a saturated carbon, -124.1, -119.7
- O=C(OCO)c1cccc(S)c1 + ClCl -> O=C(OCO)c1ccc(Cl)c(S)c1 + Cl: chlorination of the aromatic ring, -121.1, -116.9
- O=C(OCO)c1ccccc1 -> O=COC(=O)c1ccccc1 + [H][H]: loss of hydrogen from the alcohol, 61.5, 21.5
- O=C(OCO)c1ccccc1 + C -> Cc1ccccc1 + O=COCO: exchange of groups with methane, 44.3, 32.5
- O=C(OCO)c1ccccc1 + ClCl -> O=C(OCO)c1ccccc1Cl + Cl: chlorination of the aromatic ring, -100.5, -98.0
- O=C(OCO)c1ccccc1 + ClCl -> O=C(OCO)c1ccc(Cl)cc1 + Cl: chlorination of the aromatic ring, -122.2, -120.0
- O=C(OCO)c1ccccc1 + O -> O=C(O)c1ccccc1 + OCO: hydrolysis of the C(=O)-O bond, 14.9, 9.3
- O=C(OCO)c1ccccc1 + O[N+](=O)[O-] -> O=C(OCO)c1ccc([N+](=O)[O-])cc1 + O: nitration of the aromatic ring with nitric acid, -121.2, -115.4
- O=C(OCO)c1ccccc1 + O[N+](=O)[O-] -> O=C(OCO)c1cccc([N+](=O)[O-])c1 + O: nitration of the aromatic ring with nitric acid, -122.1, -115.9
- O=C(OCO)c1ccccc1 + ClCl -> O=C(OC(O)Cl)c1ccccc1 + Cl: chlorination of a saturated carbon, -124.6, -120.6
- O=C(OCS)c1cccc(Cc2ccccc2)c1 + ClCl -> O=C(OCS)c1cccc(C(Cl)c2ccccc2)c1 + Cl: chlorination of a saturated carbon, -115.7, -112.3
- O=C(OCS)c1cccc(Cc2ccccc2)c1 + ClCl -> O=C(OC(S)Cl)c1cccc(Cc2ccccc2)c1 + Cl: chlorination of a saturated carbon, -106.4, -103.1
- O=C(OCS)c1cccc(Cc2ccccc2)c1 + O[N+](=O)[O-] -> O=C(OCS)c1cc(Cc2ccccc2)ccc1[N+](=O)[O-] + O: nitration of the aromatic ring with nitric acid, -92.7, -87.7
- O=C(OCS)c1cccc(Cc2ccccc2)c1 + ClCl -> O=C(OCS)c1cccc(Cc2ccccc2)c1Cl + Cl: chlorination of the aromatic ring, -101.2, -98.5
- O=C(OCS)c1cccc(Cc2ccccc2)c1 + O -> O=C(O)c1cccc(Cc2ccccc2)c1 + OCS: hydrolysis of the C(=O)-O bond, 13.8, 4.8
- O=C(OCS)c1cccc(Cc2ccccc2)c1 + C -> Cc1cccc(C(=O)OCS)c1 + Cc1ccccc1: exchange of groups with methane, 10.9, -6.6
- O=C(OCS)c1cccc(Cc2ccccc2)c1 + ClCl -> O=C(OCS)c1cc(Cc2ccccc2)ccc1Cl + Cl: chlorination of the aromatic ring, -91.9, -91.5
- O=C(OCS)c1cccc(Cc2ccccc2)c1 + O[N+](=O)[O-] -> O=C(OCS)c1cccc(Cc2ccccc2)c1[N+](=O)[O-] + O: nitration of the aromatic ring with nitric acid, -97.1, -90.1
- O=C(OCS)c1cccc(O)c1 + O[N+](=O)[O-] -> O=C(OCS)c1cccc(O)c1[N+](=O)[O-] + O: nitration of the aromatic ring with nitric acid, -105.7, -96.5
- O=C(OCS)c1cccc(O)c1 + ClCl -> O=C(OCS)c1cc(O)ccc1Cl + Cl: chlorination of the aromatic ring, -97.6, -95.3
- O=C(OCS)c1cccc(O)c1 + O[N+](=O)[O-] -> O=C(OCS)c1cc(O)cc([N+](=O)[O-])c1 + O: nitration of the aromatic ring with nitric acid, -120.5, -114.1
- O=C(OCS)c1cccc(O)c1 + C -> Cc1cccc(O)c1 + O=COCS: exchange of groups with methane, 44.1, 31.1
- O=C(OCS)c1cccc(O)c1 + ClCl -> O=C(OCS)c1cccc(O)c1Cl + Cl: chlorination of the aromatic ring, -105.2, -101.4
- O=C(OCS)c1cccc(O)c1 + ClCl -> O=C(OC(S)Cl)c1cccc(O)c1 + Cl: chlorination of a saturated carbon, -106.1, -103.4
- O=C(OCS)c1cccc(O)c1 + O -> O=C(O)c1cccc(O)c1 + OCS: hydrolysis of the C(=O)-O bond, 13.6, 5.6
- O=C(OCS)c1cccc([N+](=O)[O-])c1 + O[N+](=O)[O-] -> O=C(OCS)c1cccc([N+](=O)[O-])c1[N+](=O)[O-] + O: nitration of the aromatic ring with nitric acid, -61.4, -54.0
- O=C(OCS)c1cccc([N+](=O)[O-])c1 + ClCl -> O=C(OCS)c1cc([N+](=O)[O-])ccc1Cl + Cl: chlorination of the aromatic ring, -95.9, -93.6
- O=C(OCS)c1cccc([N+](=O)[O-])c1 + 3 [H][H] -> Nc1cccc(C(=O)OCS)c1 + 2 O: reduction of the nitro group with hydrogen, -464.2, -450.9
- O=C(OCS)c1cccc([N+](=O)[O-])c1 + ClCl -> O=C(OCS)c1cccc([N+](=O)[O-])c1Cl + Cl: chlorination of the aromatic ring, -69.3, -67.4
- O=C(OCS)c1cccc([N+](=O)[O-])c1 + O[N+](=O)[O-] -> O=C(OCS)c1cc([N+](=O)[O-])ccc1[N+](=O)[O-] + O: nitration of the aromatic ring with nitric acid, -86.1, -79.6
- O=C(OCS)c1cccc([N+](=O)[O-])c1 + O -> O=C(O)c1cccc([N+](=O)[O-])c1 + OCS: hydrolysis of the C(=O)-O bond, 14.0, 5.9
- O=C(OCS)c1cccc([N+](=O)[O-])c1 + ClCl -> O=C(OC(S)Cl)c1cccc([N+](=O)[O-])c1 + Cl: chlorination of a saturated carbon, -104.2, -102.7
- O=C(OCS)c1cccc([N+](=O)[O-])c1 + C -> Cc1cccc([N+](=O)[O-])c1 + O=COCS: exchange of groups with methane, 36.8, 23.6
- O=C(OC[N+](=O)[O-])c1cccc(Br)c1 + ClCl -> O=C(OC(Cl)[N+](=O)[O-])c1cccc(Br)c1 + Cl: chlorination of a saturated carbon, -96.1, -93.4
- O=C(OC[N+](=O)[O-])c1cccc(Br)c1 + ClCl -> O=C(OC[N+](=O)[O-])c1cc(Br)ccc1Cl + Cl: chlorination of the aromatic ring, -99.4, -97.3
- O=C(OC[N+](=O)[O-])c1cccc(Br)c1 + Cl -> O=C(OC[N+](=O)[O-])c1cccc(Cl)c1 + Br: exchange of bromine for chlorine, 4.4, 4.1
- O=C(OC[N+](=O)[O-])c1cccc(Br)c1 + O -> O=C(O)c1cccc(Br)c1 + O=[N+]([O-])CO: hydrolysis of the C(=O)-O bond, -1.2, -10.4
- O=C(OC[N+](=O)[O-])c1cccc(Br)c1 + ClCl -> O=C(OC[N+](=O)[O-])c1ccc(Cl)c(Br)c1 + Cl: chlorination of the aromatic ring, -112.9, -109.9
- O=C(OC[N+](=O)[O-])c1cccc(Br)c1 + C -> Cc1cccc(Br)c1 + O=COC[N+](=O)[O-]: exchange of groups with methane, 41.3, 26.6
- O=C(OC[N+](=O)[O-])c1cccc(Br)c1 + 3 [H][H] -> NCOC(=O)c1cccc(Br)c1 + 2 O: reduction of the nitro group with hydrogen, -465.9, -454.7
- O=C(OC[N+](=O)[O-])c1cccc(Br)c1 + O[N+](=O)[O-] -> O=C(OC[N+](=O)[O-])c1cc(Br)cc([N+](=O)[O-])c1 + O: nitration of the aromatic ring with nitric acid, -113.9, -107.3